**Computed bonds broken and formed (gas phase, 298.15 K, bond dissociation enthalpies in kcal/mol, machine-learned potential, ±0.5 kcal/mol)**

Nc1cccnc1S + methane (C) -> methanethiol (CS) + 3-aminopyridine (Nc1cccnc1); broken S-C in Nc1cccnc1S 84.7, C-H in methane (C) 104.7; formed S-C in methanethiol (CS) 74.4, C-H in 3-aminopyridine (Nc1cccnc1) 106.3; ΔH 189.4 - 180.7 = 8.7 kcal/mol

N#Cc1cccc(F)c1 + ammonia (N) -> N#CN + fluorobenzene (Fc1ccccc1); broken C-C in N#Cc1cccc(F)c1 132.7, N-H in ammonia (N) 107.2; formed C-N in N#CN 116.9, C-H in fluorobenzene (Fc1ccccc1) 112.9; ΔH 239.9 - 229.8 = 10.1 kcal/mol

CCC=CC1CC1 + chlorine (ClCl) -> chloroethane (CCCl) + ClC=CC1CC1; broken C-C in CCC=CC1CC1 99.4, Cl-Cl in chlorine (ClCl) 57.8; formed C-Cl in chloroethane (CCCl) 84.7, C-Cl in ClC=CC1CC1 96.0; ΔH 157.2 - 180.7 = -23.5 kcal/mol

2-carboxymethylfuran (O=C(O)Cc1ccco1) + hydrogen ([H][H]) -> 2-methylfuran (Cc1ccco1) + formic acid (O=CO); broken C-C in 2-carboxymethylfuran (O=C(O)Cc1ccco1) 75.7, H-H in hydrogen ([H][H]) 104.1; formed C-H in 2-methylfuran (Cc1ccco1) 87.0, C-H in formic acid (O=CO) 98.4; ΔH 179.8 - 185.4 = -5.6 kcal/mol